# Electron affinities of radicals (computed, isolated molecules, 298.15 K, machine-learned potential, ±0.02 eV)

| radical | anion | electron affinity (eV) |
| --- | --- | --- |
| C=CC[N]C(=O)NCC=O | C=CC[N-]C(=O)NCC=O | 2.827 |
| C=CCNC(=O)[N]CC=O | C=CCNC(=O)[N-]CC=O | 2.929 |
| C=CCNC(=O)N[CH]C=O | C=CCNC(=O)N[CH-]C=O | 1.715 |